Bonds broken and formed (computed, gas phase, 298.15 K, bond dissociation enthalpies in kJ/mol, ±2 kJ/mol)

OC1CCN(S)C1 + chloromethane (CCl) → methanol (CO) + SN1CCC(Cl)C1
Broken: O-C in OC1CCN(S)C1 394.9, C-Cl in chloromethane (CCl) 349.7
Formed: O-C in methanol (CO) 384.1, C-Cl in SN1CCC(Cl)C1 344.4
ΔH = 744.6 - 728.5 = 16.1 kJ/mol

OCC1CCN(c2ccccc2)C1 + ammonia (N) → NC1CCN(c2ccccc2)C1 + methanol (CO)
Broken: C-C in OCC1CCN(c2ccccc2)C1 358.3, N-H in ammonia (N) 448.6
Formed: C-N in NC1CCN(c2ccccc2)C1 356.8, C-H in methanol (CO) 401.6
ΔH = 806.9 - 758.4 = 48.5 kJ/mol

OCC1CCNC1 + chloromethane (CCl) → methane (C) + OC(Cl)C1CCNC1
Broken: H-C in OCC1CCNC1 390.6, C-Cl in chloromethane (CCl) 349.7
Formed: H-C in methane (C) 438.0, C-Cl in OC(Cl)C1CCNC1 352.7
ΔH = 740.3 - 790.7 = -50.4 kJ/mol